**Vibrations (calculated, gas phase, harmonic)**

COC(=O)[C@@H]1SCC[C@H]1Nc1cccc(O[C@@H](C)C=O)c1, C15H19NO4S:

Vibrational wavenumbers, cm⁻¹: 22, 28, 35, 45, 59, 67, 82, 96, 110, 133, 153, 164, 174, 205, 231, 234, 249, 256, 273, 298, 326, 361, 372, 392, 415, 455, 469, 537, 566, 592, 608, 629, 642, 648, 696, 703, 716, 745, 770, 792, 818, 854, 857, 883, 895, 898, 916, 932, 957, 977, 988, 1008, 1009, 1032, 1051, 1075, 1112, 1126, 1135, 1159, 1162, 1169, 1180, 1186, 1190, 1208, 1220, 1228, 1246, 1280, 1302, 1320, 1324, 1328, 1333, 1357, 1359, 1374, 1391, 1397, 1411, 1477, 1480, 1489, 1495, 1497, 1504, 1508, 1508, 1517, 1550, 1638, 1664, 1787, 1790, 2932, 3052, 3055, 3067, 3068, 3072, 3086, 3106, 3123, 3136, 3137, 3149, 3150, 3175, 3184, 3196, 3212, 3227, 3560
Zero-point energy: 852.8 kJ/mol
Entropy at 298.15 K (vibrations below 60 cm^-1 counted as 60): 638.5 J/(mol K)
Rotational constants (GHz): 0.612, 0.112, 0.103

COC(=O)[C@@H]1SCC[C@H]1Nc1cccc(O[C@H](C)C=O)c1, C15H19NO4S:

Vibrational wavenumbers, cm⁻¹: 16, 28, 35, 46, 68, 82, 86, 105, 109, 134, 152, 168, 177, 193, 206, 230, 237, 260, 285, 302, 315, 340, 378, 400, 434, 462, 477, 541, 572, 616, 631, 643, 660, 693, 703, 715, 729, 746, 761, 789, 818, 838, 850, 859, 886, 898, 912, 916, 941, 973, 977, 1005, 1009, 1014, 1051, 1076, 1088, 1122, 1128, 1152, 1160, 1178, 1183, 1186, 1192, 1209, 1221, 1224, 1250, 1294, 1305, 1321, 1325, 1334, 1348, 1356, 1360, 1376, 1388, 1407, 1414, 1457, 1480, 1489, 1494, 1497, 1504, 1508, 1511, 1531, 1550, 1638, 1665, 1788, 1799, 2901, 3006, 3053, 3066, 3068, 3072, 3090, 3103, 3122, 3135, 3137, 3149, 3149, 3182, 3182, 3186, 3210, 3221, 3551
Zero-point energy: 852.7 kJ/mol
Entropy at 298.15 K (vibrations below 60 cm^-1 counted as 60): 634.2 J/(mol K)
Rotational constants (GHz): 0.810, 0.104, 0.101

CC(=O)[C@@H](O)N(C)C, C5H11NO2:

Vibrational wavenumbers, cm⁻¹: 60, 89, 110, 176, 232, 240, 269, 296, 386, 402, 426, 485, 550, 597, 675, 833, 892, 976, 1041, 1073, 1080, 1101, 1119, 1192, 1212, 1238, 1280, 1318, 1384, 1399, 1443, 1448, 1467, 1475, 1482, 1489, 1502, 1515, 1529, 1773, 2999, 3005, 3019, 3054, 3083, 3086, 3120, 3124, 3126, 3169, 3704
Zero-point energy: 429.1 kJ/mol
Entropy at 298.15 K (vibrations below 60 cm^-1 counted as 60): 397.3 J/(mol K)
Rotational constants (GHz): 3.037, 1.577, 1.356

COc1nnoc1/C(O)=N/c1nnn(CSC)n1, C7H9N7O3S:

Vibrational wavenumbers, cm⁻¹: 20, 36, 48, 59, 72, 83, 96, 115, 159, 178, 180, 204, 240, 255, 284, 331, 346, 370, 386, 442, 471, 609, 642, 671, 697, 709, 720, 733, 759, 772, 776, 812, 823, 835, 852, 882, 987, 1006, 1019, 1040, 1048, 1106, 1154, 1180, 1184, 1206, 1239, 1262, 1284, 1318, 1356, 1366, 1384, 1404, 1424, 1430, 1451, 1474, 1474, 1493, 1501, 1501, 1511, 1564, 1683, 1697, 3053, 3058, 3094, 3139, 3147, 3162, 3170, 3182, 3382
Zero-point energy: 501.2 kJ/mol
Entropy at 298.15 K (vibrations below 60 cm^-1 counted as 60): 563.2 J/(mol K)
Rotational constants (GHz): 0.831, 0.162, 0.140

FC(F)(F)c1ccc(CSCc2cccs2)cc1, C13H11F3S2:

Vibrational wavenumbers, cm⁻¹: 7, 18, 29, 38, 58, 77, 102, 155, 191, 204, 250, 295, 321, 335, 356, 406, 415, 424, 486, 508, 569, 584, 599, 607, 626, 643, 657, 712, 715, 750, 762, 765, 782, 837, 838, 848, 857, 865, 872, 915, 940, 979, 993, 1038, 1060, 1090, 1098, 1126, 1153, 1175, 1179, 1205, 1207, 1214, 1227, 1256, 1278, 1291, 1337, 1350, 1359, 1392, 1444, 1462, 1470, 1482, 1558, 1576, 1629, 1667, 3049, 3053, 3101, 3107, 3184, 3187, 3206, 3209, 3210, 3223, 3253
Zero-point energy: 553.2 kJ/mol
Entropy at 298.15 K (vibrations below 60 cm^-1 counted as 60): 550.4 J/(mol K)
Rotational constants (GHz): 0.698, 0.166, 0.146

C(#C[C@@H]1CCN1)c1ccccc1, C11H11N:

Vibrational wavenumbers, cm⁻¹: 10, 52, 62, 120, 160, 216, 320, 360, 408, 472, 514, 535, 554, 631, 690, 702, 734, 769, 770, 859, 891, 930, 935, 956, 990, 997, 1007, 1016, 1028, 1048, 1070, 1097, 1109, 1168, 1174, 1197, 1209, 1244, 1271, 1284, 1307, 1313, 1348, 1352, 1401, 1477, 1488, 1526, 1530, 1620, 1649, 2284, 3034, 3075, 3096, 3108, 3164, 3183, 3190, 3199, 3206, 3212, 3529
Zero-point energy: 501.5 kJ/mol
Entropy at 298.15 K (vibrations below 60 cm^-1 counted as 60): 428.9 J/(mol K)
Rotational constants (GHz): 3.089, 0.370, 0.349